Isomers (computed, isolated molecules, 298.15 K):

C4H8O3 (±0.7 kJ/mol):

isomer	relative enthalpy (kJ/mol)
O[C@H]1CO[C@H](O)C1	6.9
O[C@H]1CO[C@@H](O)C1	0.0

C6H9BrN2O (±1.9 kJ/mol):

isomer	relative enthalpy (kJ/mol)
C#CCCNC(=O)[C@H](N)Br	168.0
COc1c[nH]c(Br)c1CN	155.2
N#CC[C@H](Br)CCC(N)=O	0.0

C13H19N3O3SSi (±1.3 kJ/mol):

isomer	relative enthalpy (kJ/mol)
C[Si](C)(C)[C@]12Cc3nncnc3C[C@@H]1SCO[C@H]2C(=O)O	1.9
C[Si](C)(C)[C@]12Cc3nncnc3C[C@H]1SCO[C@@H]2C(=O)O	1.0
C[Si](C)(C)[C@]12Cc3nncnc3C[C@@H]1SCO[C@@H]2C(=O)O	0.2
C[Si](C)(C)[C@]12Cc3nncnc3C[C@H]1SCO[C@H]2C(=O)O	0.0